Proton affinities, calculated (gas phase, 298.15 K, machine-learned potential, ±2 kJ/mol)

**O=C1OC(C2CC2)CC1S**

| ion formed | atom | proton affinity (kJ/mol) |
| --- | --- | --- |
| [OH+]=C1OC(C2CC2)CC1S | O | 846.8 |
| O=C1OC(C2CC2)CC1[SH2+] | S | 786.7 |
| O=C1[OH+]C(C2CC2)CC1S | O | 775.1 |

**CC(=O)Cc1ccc(N)s1**

| ion formed | atom | proton affinity (kJ/mol) |
| --- | --- | --- |
| CC(=O)Cc1ccc([NH3+])s1 | N | 884.3 |
| CC(=[OH+])Cc1ccc(N)s1 | O | 867.9 |

**[N-]=[N+]=NC1CC(S)CO1**

| ion formed | atom | proton affinity (kJ/mol) |
| --- | --- | --- |
| [N-]=[N+]=NC1CC(S)C[OH+]1 | O | 794.5 |

**Cc1cnncc1NO**

| ion formed | atom | proton affinity (kJ/mol) |
| --- | --- | --- |
| Cc1c[nH+]ncc1NO | N | 970.5 |
| Cc1cn[nH+]cc1NO | N | 956.2 |
| Cc1cnncc1[NH2+]O | N | 803.7 |